A distorted molecule: calculated positions (Å) and forces (eV/Å, ±0.009); atoms in the order of the SMILES, hydrogens last

O=CC[C@H](O)Cc1ccncc1

Energy above the relaxed shape: 1.158 eV

atom x y z Fx Fy Fz
O1 -0.781 3.197 1.779 11.789 13.278 6.354
C2 -1.447 2.447 1.421 -10.882 -12.199 -5.795
C3 -1.086 1.434 0.375 -0.228 -0.615 -0.462
C4 0.368 1.523 -0.062 -0.118 -0.083 0.069
O5 0.651 2.790 -0.625 0.016 0.100 0.044
C6 0.713 0.490 -1.128 0.044 0.018 0.013
C7 0.542 -0.919 -0.639 -0.021 -0.007 -0.015
C8 -0.504 -1.727 -1.073 0.047 -0.021 0.036
C9 -0.634 -3.012 -0.558 0.003 0.019 -0.007
N10 0.192 -3.537 0.350 0.001 0.014 -0.013
C11 1.198 -2.758 0.761 -0.015 -0.027 0.009
C12 1.411 -1.465 0.304 0.010 0.020 -0.009
H13 -2.474 2.386 1.820 -0.707 -0.420 -0.054
H14 -1.324 0.442 0.771 0.016 -0.020 -0.041
H15 -1.749 1.592 -0.483 0.017 -0.035 -0.017
H16 1.004 1.353 0.814 0.024 0.001 -0.001
H17 0.531 3.432 0.083 0.034 -0.012 -0.092
H18 0.085 0.669 -2.001 -0.008 0.002 -0.002
H19 1.748 0.664 -1.426 -0.008 -0.011 -0.007
H20 -1.209 -1.365 -1.809 -0.019 0.007 -0.012
H21 -1.442 -3.651 -0.890 -0.004 -0.006 0.002
H22 1.865 -3.195 1.492 0.004 0.004 0.001
H23 2.251 -0.893 0.676 0.002 -0.008 0.001